## Reaction energies, calculated (gas phase, 298.15 K, ±3 kJ/mol)

| reaction | reaction enthalpy (kJ/mol) | Gibbs energy of reaction (kJ/mol) |
| --- | --- | --- |
| CC(C)CC(=O)CC(C)C + methane (C) ⇌ CC(C)CC=O + CCC(C)C | 44 | 33 |
| CC(C)CC(=O)CC(C)C + methane (C) ⇌ ethane (CC) + CCCC(=O)CC(C)C | 18 | 12 |
| C#Cc1cc(C(C)(C)C)cc(C(=O)OC)n1 + chlorine (ClCl) ⇌ C#Cc1cc(C(C)(C)C)cc(C(=O)OCCl)n1 + hydrogen chloride (Cl) | -117 | -113 |
| C#Cc1cc(C(C)(C)C)cc(C(=O)OC)n1 + nitric acid (O[N+](=O)[O-]) ⇌ C#Cc1nc(C(=O)OC)cc(C(C)(C)C)c1[N+](=O)[O-] + water (O) | -83 | -76 |
| C#CCCCC#C + chlorine (ClCl) ⇌ C#CCC(Cl)CC#C + hydrogen chloride (Cl) | -124 | -123 |
| C#CCCCC#C + methane (C) ⇌ propyne (C#CC) + C#CCCC | 11 | 3 |
| C=CC=CCCC#N + chlorine (ClCl) ⇌ C=CC=CCC(Cl)C#N + hydrogen chloride (Cl) | -101 | -99 |
| C=CC=CCCC#N + water (O) ⇌ CC(O)C=CCCC#N | -38 | 13 |
| C#CCc1cc(S)n[nH]1 + methane (C) ⇌ acetylene (C#C) + CCc1cc(S)n[nH]1 | 27 | 25 |
| C#CCc1cc(S)n[nH]1 + chlorine (ClCl) ⇌ C#CC(Cl)c1cc(S)n[nH]1 + hydrogen chloride (Cl) | -100 | -98 |
| CC(C)c1nc2ccc(C(C)(C)C)cc2[nH]1 + chlorine (ClCl) ⇌ CC(C)c1nc2ccc(C(C)(C)CCl)cc2[nH]1 + hydrogen chloride (Cl) | -121 | -118 |
| CC(C)c1nc2ccc(C(C)(C)C)cc2[nH]1 + chlorine (ClCl) ⇌ CC(C)c1nc2ccc(C(C)(C)C)c(Cl)c2[nH]1 + hydrogen chloride (Cl) | -113 | -110 |
| NC(CCc1ccccc1)CC(F)(F)F + chlorine (ClCl) ⇌ NC(CCc1cccc(Cl)c1)CC(F)(F)F + hydrogen chloride (Cl) | -125 | -121 |
| NC(CCc1ccccc1)CC(F)(F)F + methane (C) ⇌ CCC(N)CCc1ccccc1 + fluoroform (FC(F)F) | 40 | 30 |
| CC(C)c1ccc2nc(C=O)[nH]c2c1 + methylamine (CN) ⇌ CN=Cc1nc2ccc(C(C)C)cc2[nH]1 + water (O) | -30 | -25 |
| CC(C)c1ccc2nc(C=O)[nH]c2c1 + chlorine (ClCl) ⇌ CC(C)c1cc(Cl)c2nc(C=O)[nH]c2c1 + hydrogen chloride (Cl) | -118 | -116 |
| COC(O)=CC(=O)COC(C)=O + water (O) ⇌ COC(O)(O)CC(=O)COC(C)=O | -20 | 25 |
| COC(O)=CC(=O)COC(C)=O + chlorine (ClCl) ⇌ CC(=O)OCC(=O)C=C(O)OCCl + hydrogen chloride (Cl) | -115 | -111 |
| CNc1nc(F)c(F)s1 + chlorine (ClCl) ⇌ Fc1nc(NCCl)sc1F + hydrogen chloride (Cl) | -125 | -122 |